Calculated isomers (gas phase, 298.15 K)

C12H10N10O2 (±4 kJ/mol):

isomer: ΔH relative to the lowest isomer listed (kJ/mol)
Cc1nncn1C(=O)N(O)c1cc(NN)c2ncnc(C#N)c2n1: 29.1
O=C(Nc1c[nH]cn1)Nc1nnc(O)cc1/N=N/c1cccnn1: 0.0
N#CN(N)c1cc(C(N)=O)cc2c(OCn3cnnn3)cnnc12: 137.9

C16H21N3O2S (±1.3 kJ/mol):

C#C[C@@H]1C[C@H](C)[C@](NC(=O)Nc2ccccc2S)(N(C)C)O1: 10.0
C#C[C@@H]1C[C@H](C)[C@@](NC(=O)Nc2ccccc2S)(N(C)C)O1: 0.0
C#C[C@@H]1C[C@@H](C)[C@](NC(=O)Nc2ccccc2S)(N(C)C)O1: 0.6
C#C[C@@H]1C[C@@H](C)[C@@](NC(=O)Nc2ccccc2S)(N(C)C)O1: 14.2

C16H20N2O2S (±4 kJ/mol):

C#COC(=O)c1cnccc1CS[C@@H]1CCCCCNC1: 275.8
O=C[C@@H]1C[C@@H]2[C@H]3CCCC[C@@H]3[C@H](Oc3ccncn3)[C@@H]2S1: 0.0
CC(C)(C)[C@@H](O)c1cccc(NCC(=O)c2ccsn2)c1: 11.8
CC(C)(C/C=N\O)c1cncc2cccc(SCCO)c12: 216.5
c1nc2ccc(OCN3CCC[C@@H]4CCCS[C@@H]43)cc2o1: 54.5

C3H2ClN3O2 (±1.7 kJ/mol):

O=[N+]([O-])c1cc(Cl)n[nH]1: 69.4
O=[N+]([O-])c1cc(Cl)[nH]n1: 73.7
O/N=C/c1nnc(Cl)o1: 0.0

C8H10N2OS (±0.9 kJ/mol):

NC/C=N/C(=O)Cc1cccs1: 0.0
NC/C=N\C(=O)Cc1cccs1: 2.5

C7H12O4 (±2 kJ/mol):

CO[C@@H]1C(=O)OC[C@H]1CCO: 47.0
O=C1OC[C@@H](CO)[C@@H]1CCO: 0.0
C=C[C@@H](CCO)OC(=O)CO: 61.0
COC[C@@H]1COC(=O)[C@H]1CO: 40.2

C8H16N2O2S (±1 kJ/mol):

CO[C@@H]1NC[C@@H](NC(C)=O)[C@@H]1SC: 9.5
CO[C@@H]1NC[C@H](NC(C)=O)[C@@H]1SC: 0.0
CO[C@@H]1NC[C@@H](NC(C)=O)[C@H]1SC: 6.1
CO[C@@H]1NC[C@H](NC(C)=O)[C@H]1SC: 4.5

C14H24OS (±1.1 kJ/mol):

C1CC[C@@H]2OCS[C@H]3CCCCC[C@]23CC1: 0.0
C1CC[C@@H]2OCS[C@@H]3CCCCC[C@]23CC1: 3.9
C1CC[C@@H]2OCS[C@@H]3CCCCC[C@@]23CC1: 1.4
C1CC[C@@H]2OCS[C@H]3CCCCC[C@@]23CC1: 2.3